# Conformers (computed, gas phase, atoms numbered as in the SMILES, hydrogens last, from a machine-learned potential, ±0.1 kcal/mol)

## CN(C)c1sc(S[C@@H]2C[C@@H](C(F)(F)F)[C@@H]([N+](=O)[O-])C2)nc1NO

conformer: shape | relative energy (kcal/mol)
- 1: C1-N2-C4-S5 58°; S5-C6-S7-C8 178°; C6-S7-C8-C9 -72°; C9-C10-C11-F12 178°; C10-C15-N16-O17 76° | 0.00
- 2: C1-N2-C4-S5 75°; S5-C6-S7-C8 158°; C6-S7-C8-C9 66°; C9-C10-C11-F12 -60°; C10-C15-N16-O17 -108° | 0.31
- 3: C1-N2-C4-S5 42°; S5-C6-S7-C8 -139°; C6-S7-C8-C9 49°; C9-C10-C11-F12 60°; C10-C15-N16-O17 72° | 0.53
- 4: C1-N2-C4-S5 -68°; S5-C6-S7-C8 179°; C6-S7-C8-C9 66°; C9-C10-C11-F12 178°; C10-C15-N16-O17 -74° | 2.09
- 5: C1-N2-C4-S5 66°; S5-C6-S7-C8 176°; C6-S7-C8-C9 -169°; C9-C10-C11-F12 53°; C10-C15-N16-O17 -70° | 3.05

## CN(C)c1sc(S[C@@H]2C[C@@H]([N+](=O)[O-])[C@H](C(F)(F)F)C2)nc1NO

- 1: C1-N2-C4-S5 59°; S5-C6-S7-C8 174°; C6-S7-C8-C9 59°; C9-C10-N11-O12 63°; C10-C14-C15-F16 -58° | 0.00
- 2: C1-N2-C4-S5 55°; S5-C6-S7-C8 117°; C6-S7-C8-C9 69°; C9-C10-N11-O12 79°; C10-C14-C15-F16 64° | 1.42
- 3: C1-N2-C4-S5 -71°; S5-C6-S7-C8 -168°; C6-S7-C8-C9 -179°; C9-C10-N11-O12 73°; C10-C14-C15-F16 177° | 1.73
- 4: C1-N2-C4-S5 -63°; S5-C6-S7-C8 175°; C6-S7-C8-C9 -73°; C9-C10-N11-O12 73°; C10-C14-C15-F16 57° | 2.46
- 5: C1-N2-C4-S5 -79°; S5-C6-S7-C8 110°; C6-S7-C8-C9 66°; C9-C10-N11-O12 -110°; C10-C14-C15-F16 -59° | 3.17

## CN(C)c1sc(S[C@H]2C[C@@H](C(F)(F)F)[C@@H]([N+](=O)[O-])C2)nc1NO

- 1: C1-N2-C4-S5 67°; S5-C6-S7-C8 179°; C6-S7-C8-C9 168°; C9-C10-C11-F12 -63°; C10-C15-N16-O17 74° | 0.00
- 2: C1-N2-C4-S5 59°; S5-C6-S7-C8 -178°; C6-S7-C8-C9 75°; C9-C10-C11-F12 178°; C10-C15-N16-O17 -103° | 0.45
- 3: C1-N2-C4-S5 -68°; S5-C6-S7-C8 -178°; C6-S7-C8-C9 168°; C9-C10-C11-F12 179°; C10-C15-N16-O17 -106° | 1.10
- 4: C1-N2-C4-S5 -63°; S5-C6-S7-C8 178°; C6-S7-C8-C9 168°; C9-C10-C11-F12 57°; C10-C15-N16-O17 74° | 1.16
- 5: C1-N2-C4-S5 58°; S5-C6-S7-C8 175°; C6-S7-C8-C9 167°; C9-C10-C11-F12 -60°; C10-C15-N16-O17 -82° | 2.86

## C=C/C=C\N[C@@H](C=C)C1CCC1

- 1: C1-C2-C3-C4 -180°; C3-C4-N5-C6 -155°; C4-N5-C6-C7 74°; N5-C6-C7-C8 1°; N5-C6-C9-C10 169° | 0.00
- 2: C1-C2-C3-C4 177°; C3-C4-N5-C6 151°; C4-N5-C6-C7 157°; N5-C6-C7-C8 -8°; N5-C6-C9-C10 171° | 0.52
- 3: C1-C2-C3-C4 -179°; C3-C4-N5-C6 -155°; C4-N5-C6-C7 65°; N5-C6-C7-C8 -121°; N5-C6-C9-C10 65° | 0.56
- 4: C1-C2-C3-C4 -180°; C3-C4-N5-C6 -155°; C4-N5-C6-C7 75°; N5-C6-C7-C8 -1°; N5-C6-C9-C10 163° | 0.90
- 5: C1-C2-C3-C4 -178°; C3-C4-N5-C6 -153°; C4-N5-C6-C7 71°; N5-C6-C7-C8 -116°; N5-C6-C9-C10 -55° | 1.40

## OB(O)[C@@H]1CC[C@@H]1Cl

- 1: H9-O1-B2-O3 1°; O1-B2-O3-H10 178°; O1-B2-C4-C5 -57° | 0.00
- 2: H9-O1-B2-O3 174°; O1-B2-O3-H10 -3°; O1-B2-C4-C5 -177° | 1.06
- 3: H9-O1-B2-O3 3°; O1-B2-O3-H10 180°; O1-B2-C4-C5 -159° | 2.74

## OB(O)[C@@H]1CC[C@H]1Cl

- 1: H9-O1-B2-O3 1°; O1-B2-O3-H10 179°; O1-B2-C4-C5 -23° | 0.00
- 2: H9-O1-B2-O3 0°; O1-B2-O3-H10 179°; O1-B2-C4-C5 80° | 2.20
- 3: H9-O1-B2-O3 0°; O1-B2-O3-H10 0°; O1-B2-C4-C5 175° | 5.53